## Bonds broken and formed, calculated (gas phase, 298.15 K, bond dissociation enthalpies in kJ/mol, machine-learned potential, ±2 kJ/mol)

CCN1CC(NC(C)=O)CC1=O + hydrogen bromide (Br) -> CC(=O)NC1CC(=O)N(Br)C1 + ethane (CC)
Broken: N-C in CCN1CC(NC(C)=O)CC1=O 399.5, Br-H in hydrogen bromide (Br) 364.7
Formed: N-Br in CC(=O)NC1CC(=O)N(Br)C1 229.3, C-H in ethane (CC) 422.8
ΔH = 764.2 - 652.1 = 112.1 kJ/mol